Conformers (computed, gas phase, atoms numbered as in the SMILES, hydrogens last, machine-learned potential, ±0.1 kcal/mol):

C[S@@](=O)[C@H]1N[C@@H]1C1CCC1:

| conformer | shape | relative energy (kcal/mol) |
| --- | --- | --- |
| 1 | C1-S2-C4-N5 -144°; N5-C6-C7-C8 69° | 0.00 |
| 2 | C1-S2-C4-N5 -147°; N5-C6-C7-C8 91° | 0.58 |
| 3 | C1-S2-C4-N5 -146°; N5-C6-C7-C8 -146° | 1.18 |
| 4 | C1-S2-C4-N5 86°; N5-C6-C7-C8 68° | 2.30 |
| 5 | C1-S2-C4-N5 76°; N5-C6-C7-C8 -168° | 2.77 |

C[S@@](=O)[C@@H]1N[C@H]1CC(=O)O:

| conformer | shape | relative energy (kcal/mol) |
| --- | --- | --- |
| 1 | C1-S2-C4-N5 -86°; N5-C6-C7-C8 39°; C6-C7-C8-O9 141°; C7-C8-O10-H19 10°; hydrogen bond N5-H···O3 2.18 Å; hydrogen bond O10-H···N5 1.80 Å | 0.00 |
| 2 | C1-S2-C4-N5 -85°; N5-C6-C7-C8 148°; C6-C7-C8-O9 -13°; C7-C8-O10-H19 178°; hydrogen bond N5-H···O3 2.22 Å | 0.24 |
| 3 | C1-S2-C4-N5 -84°; N5-C6-C7-C8 -87°; C6-C7-C8-O9 -14°; C7-C8-O10-H19 179°; hydrogen bond N5-H···O3 2.25 Å | 0.58 |
| 4 | C1-S2-C4-N5 -84°; N5-C6-C7-C8 148°; C6-C7-C8-O9 -99°; C7-C8-O10-H19 -177°; hydrogen bond N5-H···O3 2.23 Å | 0.80 |
| 5 | C1-S2-C4-N5 -83°; N5-C6-C7-C8 154°; C6-C7-C8-O9 116°; C7-C8-O10-H19 179°; hydrogen bond N5-H···O3 2.24 Å | 0.95 |

C[S@@](=O)[C@H]1N[C@@H]1CC(=O)O:

| conformer | shape | relative energy (kcal/mol) |
| --- | --- | --- |
| 1 | C1-S2-C4-N5 -146°; N5-C6-C7-C8 -153°; C6-C7-C8-O9 4°; C7-C8-O10-H19 -180° | 0.00 |
| 2 | C1-S2-C4-N5 -145°; N5-C6-C7-C8 -155°; C6-C7-C8-O9 -128°; C7-C8-O10-H19 178° | 1.84 |
| 3 | C1-S2-C4-N5 -144°; N5-C6-C7-C8 87°; C6-C7-C8-O9 15°; C7-C8-O10-H19 -179° | 1.95 |
| 4 | C1-S2-C4-N5 -144°; N5-C6-C7-C8 79°; C6-C7-C8-O9 -144°; C7-C8-O10-H19 179° | 2.61 |

C[S@@](=O)[C@H]1N[C@H]1CC(=O)O:

| conformer | shape | relative energy (kcal/mol) |
| --- | --- | --- |
| 1 | C1-S2-C4-N5 -152°; N5-C6-C7-C8 167°; C6-C7-C8-O9 -17°; C7-C8-O10-H19 178° | 0.00 |
| 2 | C1-S2-C4-N5 78°; N5-C6-C7-C8 -87°; C6-C7-C8-O9 -10°; C7-C8-O10-H19 179° | 0.05 |
| 3 | C1-S2-C4-N5 -171°; N5-C6-C7-C8 151°; C6-C7-C8-O9 85°; C7-C8-O10-H19 3°; hydrogen bond O10-H···O3 1.74 Å | 0.25 |
| 4 | C1-S2-C4-N5 77°; N5-C6-C7-C8 166°; C6-C7-C8-O9 23°; C7-C8-O10-H19 -179° | 1.18 |